Deprotonation enthalpies of Cc1ccc(-c2ccc(Br)[nH]2)cc1 (computed, isolated molecules, 298.15 K, from a machine-learned potential, ±0.6 kcal/mol):

ion formed: atom, deprotonation enthalpy (kcal/mol)
- Cc1ccc(-c2ccc(Br)[n-]2)cc1: N, 338.8